Proton affinities, computed (isolated molecules, 298.15 K, ±2 kJ/mol):

**CS(=O)C=CC(=O)OCCCO**

| ion formed | atom | proton affinity (kJ/mol) |
| --- | --- | --- |
| CS(=[OH+])C=CC(=O)OCCCO | O | 921 |
| CS(=O)C=CC(=[OH+])OCCCO | O | 885 |

**CSC=CC(=O)OCC(F)(F)F**

| ion formed | atom | proton affinity (kJ/mol) |
| --- | --- | --- |
| CSC=CC(=[OH+])OCC(F)(F)F | O | 845 |
| C[SH+]C=CC(=O)OCC(F)(F)F | S | 815 |

**CSC=CC(=O)OCOC(C)=O**

| ion formed | atom | proton affinity (kJ/mol) |
| --- | --- | --- |
| CSC=CC(=[OH+])OCOC(C)=O | O | 905 |

**CSC=CC(=O)OCc1ccc(C#N)cc1**

| ion formed | atom | proton affinity (kJ/mol) |
| --- | --- | --- |
| CSC=CC(=[OH+])OCc1ccc(C#N)cc1 | O | 862 |
| CSC=CC(=O)OCc1ccc(C#[NH+])cc1 | N | 828 |
| CSC=CC(=O)[OH+]Cc1ccc(C#N)cc1 | O | 774 |

**CSC=CC(=O)OCc1ccncc1**

| ion formed | atom | proton affinity (kJ/mol) |
| --- | --- | --- |
| CSC=CC(=O)OCc1cc[nH+]cc1 | N | 960 |
| CSC=CC(=[OH+])OCc1ccncc1 | O | 870 |
| C[SH+]C=CC(=O)OCc1ccncc1 | S | 803 |
| CSC=CC(=O)[OH+]Cc1ccncc1 | O | 781 |

**CSCOC(=O)C=CCCO**

| ion formed | atom | proton affinity (kJ/mol) |
| --- | --- | --- |
| CSCOC(=[OH+])C=CCCO | O | 866 |
| C[SH+]COC(=O)C=CCCO | S | 843 |
| CSC[OH+]C(=O)C=CCCO | O | 785 |

**CSCOC(=O)C=Cc1ccc(N)cc1**

| ion formed | atom | proton affinity (kJ/mol) |
| --- | --- | --- |
| CSCOC(=[OH+])C=Cc1ccc(N)cc1 | O | 918 |
| C[SH+]COC(=O)C=Cc1ccc(N)cc1 | S | 874 |
| CSCOC(=O)C=Cc1ccc([NH3+])cc1 | N | 868 |

**C[Si](C)(C)COC(=O)C=CBr**

| ion formed | atom | proton affinity (kJ/mol) |
| --- | --- | --- |
| C[Si](C)(C)COC(=[OH+])C=CBr | O | 860 |
| C[Si](C)(C)C[OH+]C(=O)C=CBr | O | 777 |

**Cc1ccc(C=CC(=O)OCCN)cc1**

| ion formed | atom | proton affinity (kJ/mol) |
| --- | --- | --- |
| Cc1ccc(C=CC(=O)OCC[NH3+])cc1 | N | 965 |

**Cc1ccc(COC(=O)C=CC(=O)O)cc1**

| ion formed | atom | proton affinity (kJ/mol) |
| --- | --- | --- |
| Cc1ccc(COC(=[OH+])C=CC(=O)O)cc1 | O | 847 |

**N#CC=CC(=O)OCOc1ccccc1**

| ion formed | atom | proton affinity (kJ/mol) |
| --- | --- | --- |
| N#CC=CC(=[OH+])OCOc1ccccc1 | O | 815 |
| [NH+]#CC=CC(=O)OCOc1ccccc1 | N | 803 |
| N#CC=CC(=O)OC[OH+]c1ccccc1 | O | 802 |

**N#CCC=CC(=O)OCOC(F)(F)F**

| ion formed | atom | proton affinity (kJ/mol) |
| --- | --- | --- |
| [NH+]#CCC=CC(=O)OCOC(F)(F)F | N | 800 |
| N#CCC=CC(=[OH+])OCOC(F)(F)F | O | 785 |
| N#CCC=CC(=O)[OH+]COC(F)(F)F | O | 724 |